Geometry (computed, gas phase, Å, at the energy minimum):

22
C7H9NO5
H 4.0231 -0.7112 -0.0992
C -1.8575 0.4088 0.1154
O -2.8295 0.6453 0.7849
C 0.3159 -0.7911 0.5090
C -1.1545 -0.9488 0.1460
H 0.8055 -1.7629 0.4954
O -2.7785 -2.5139 0.6474
H 0.9256 -0.2702 -1.4846
C -1.1881 1.4015 -0.8004
O 2.9891 1.2884 0.2636
H -1.7076 2.3518 -0.7085
C 0.9834 0.1695 -0.4839
N -1.8747 -1.8365 1.1071
H 0.7832 2.2012 -1.1781
O 3.1045 -0.8632 -0.3551
H 0.3912 -0.3903 1.5200
H -1.3054 1.0430 -1.8273
C 2.4496 0.2969 -0.1478
C 0.3011 1.5306 -0.4692
H -1.2721 -1.4228 -0.8281
O -1.5292 -1.8031 2.2752
H 0.4247 1.9768 0.5183
SMILES: O=C(O)[C@@H]1CCC(=O)[C@H]([N+](=O)[O-])C1